A relaxed molecule: calculated positions (Å); atoms in the order of the SMILES, hydrogens last

C/C(=C/O)[N+](=O)[O-]

12
C/C(=C/O)[N+](=O)[O-]
C -0.227 -1.467 -0.481
C -0.002 -0.063 -0.037
C 0.738 0.842 -0.716
O 0.986 2.099 -0.390
N -0.621 0.316 1.198
O -1.276 -0.522 1.794
O -0.470 1.481 1.616
H -1.286 -1.670 -0.626
H 0.149 -2.178 0.252
H 0.293 -1.628 -1.423
H 1.199 0.537 -1.645
H 0.517 2.251 0.459